Isomers of C10H11F3N2O2, calculated (gas phase, 298.15 K, machine-learned potential, ±1.1 kJ/mol)

isomer: ΔH relative to the lowest isomer listed (kJ/mol)
- C[C@H]1c2nc[nH]c2CC[C@@]1(C=O)OC(F)(F)F: 0.1
- C[C@H]1c2nc[nH]c2CC[C@]1(C=O)OC(F)(F)F: 0.0